Electron affinities of radicals (computed, isolated molecules, 298.15 K, machine-learned potential, ±2 kJ/mol):

radical	anion	electron affinity (kJ/mol)
COc1cccc(NC(=O)[CH]NC(C)=O)c1	COc1cccc(NC(=O)[CH-]NC(C)=O)c1	179
CSC1[CH]C(=O)C=CC1	CSC1[CH-]C(=O)C=CC1	200
CSc1cccc2cc([O])[nH]c12	CSc1cccc2cc([O-])[nH]c12	216
[CH2]C(=O)NCC(=O)Nc1cccc(OC)c1	[CH2-]C(=O)NCC(=O)Nc1cccc(OC)c1	229
CSc1cccc2c1[N]C(O)=C2	CSc1cccc2cc(O)[n-]c12	251
[O]Cc1ccc(C=O)nn1	O=Cc1ccc(C[O-])nn1	263
[CH2]S(=O)CC(=O)C(=O)O	[CH2-]S(=O)CC(=O)C(=O)O	290
COc1cccc([N]C(=O)CNC(C)=O)c1	COc1cccc([N-]C(=O)CNC(C)=O)c1	310
COc1cccc(NC(=O)C[N]C(C)=O)c1	COc1cccc(NC(=O)C[N-]C(C)=O)c1	339
CS(=O)[CH]C(=O)C(=O)O	CS(=O)[CH-]C(=O)C(=O)O	341